Calculated deprotonation enthalpies of CCc1cc(CN)no1 (isolated molecules, 298.15 K, from a machine-learned potential, ±0.5 kcal/mol)

ion formed	atom	deprotonation enthalpy (kcal/mol)
CCc1cc(C[NH-])no1	N	388.2